Calculated reaction thermochemistry (gas phase, 298.15 K, ±3 kJ/mol):

reaction: heat of reaction (kJ/mol); Gibbs energy of reaction (kJ/mol)
CS(=O)(=O)CC(=O)OCC#N + chlorine, ClCl = CS(=O)(=O)C(Cl)C(=O)OCC#N + hydrogen chloride, Cl: -90; -87
CS(=O)(=O)CC(=O)OCC#N + water, O = CS(=O)(=O)CC(=O)OCC(N)=O: -109; -59
CS(=O)(=O)CC(=O)OCC#N + methane, C = CCS(C)(=O)=O + N#CCOC=O: 25; 14
CS(=O)(=O)CC(=O)OCC#N + water, O = CS(=O)(=O)CC(=O)O + N#CCO: 10; 2
CS(=O)(=O)CC(=O)OCC#N + methane, C = acetonitrile, CC#N + COC(=O)CS(C)(=O)=O: -16; -22
CS(=O)(=O)CC(=O)OCC#N + chlorine, ClCl = CS(=O)(=O)CC(=O)OC(Cl)C#N + hydrogen chloride, Cl: -91; -89
CC(=O)OOC[Si](C)(C)C + hydrogen, [H][H] = acetic acid, CC(=O)O + C[Si](C)(C)CO: -298; -314
CC(=O)OOC[Si](C)(C)C + chlorine, ClCl = CC(=O)OOC(Cl)[Si](C)(C)C + hydrogen chloride, Cl: -136; -133
CC(=O)OOC[Si](C)(C)C + chlorine, ClCl = CC(=O)OOC[Si](C)(C)CCl + hydrogen chloride, Cl: -107; -104
CC(=O)OOC[Si](C)(C)C + methane, C = ethane, CC + C[Si](C)(C)COOC=O: 42; 41